Calculated proton affinities (gas phase, 298.15 K, ±0.4 kcal/mol):

N#CCBCS:

| ion formed | atom | proton affinity (kcal/mol) |
| --- | --- | --- |
| N#CCBC[SH2+] | S | 189.5 |

CCN=CCCl:

| ion formed | atom | proton affinity (kcal/mol) |
| --- | --- | --- |
| CC[NH+]=CCCl | N | 221.2 |

CON1CCOC(S)C1:

| ion formed | atom | proton affinity (kcal/mol) |
| --- | --- | --- |
| CO[NH+]1CCOC(S)C1 | N | 213.5 |
| CON1CC[OH+]C(S)C1 | O | 196.7 |
| CON1CCOC([SH2+])C1 | S | 196.1 |